## Bond dissociation enthalpies, calculated (gas phase, 298.15 K, machine-learned potential, ±0.4 kcal/mol)

### CP(C)C1C=C1

| bond | radicals formed | bond dissociation enthalpy (kcal/mol) |
| --- | --- | --- |
| C-P | methyl radical ([CH3]) + C[P]C1C=C1 | 73.1 |
| C-P | C[P]C + [CH]1C=C1 | 73.2 |
| C-H | CP(C)[C]1C=C1 + hydrogen atom ([H]) | 93.4 |
| C-H | [CH2]P(C)C1C=C1 + hydrogen atom ([H]) | 97.5 |
| C-H | CP(C)C1[C]=C1 + hydrogen atom ([H]) | 107.4 |

### CC(Br)CCN

| bond | radicals formed | bond dissociation enthalpy (kcal/mol) |
| --- | --- | --- |
| C-Br | C[CH]CCN + bromine atom ([Br]) | 71.9 |
| C-C | [CH2]C(C)Br + [CH2]N | 80.9 |
| C-N | [CH2]CC(C)Br + amino radical ([NH2]) | 86.3 |
| C-C | methyl radical ([CH3]) + NCC[CH]Br | 89.7 |
| C-C | C[CH]Br + [CH2]CN | 90.0 |
| C-H | CC(Br)C[CH]N + hydrogen atom ([H]) | 92.0 |
| C-H | CC(Br)[CH]CN + hydrogen atom ([H]) | 96.7 |
| C-H | C[C](Br)CCN + hydrogen atom ([H]) | 97.2 |
| N-H | CC(Br)CC[NH] + hydrogen atom ([H]) | 99.2 |
| C-H | [CH2]C(Br)CCN + hydrogen atom ([H]) | 99.6 |